Weakest bonds of unstable molecules (computed, gas phase, 298.15 K, ±2 kJ/mol):

| molecule | weakest bond | bond dissociation enthalpy (kJ/mol) |
| --- | --- | --- |
| CS(=O)(=O)C=CCOO | O-O | 186 |